Electron affinities of radicals, calculated (gas phase, 298.15 K, from a machine-learned potential, ±0.5 kcal/mol)

radical: anion, electron affinity (kcal/mol)
COC(O)(O)[CH]C=O: COC(O)(O)[CH-]C=O, 62.8
COC([O])(O)CC=O: COC([O-])(O)CC=O, 78.5